# Conformers (calculated, isolated molecules, atoms numbered as in the SMILES, hydrogens last, machine-learned potential, ±0.1 kcal/mol)

## C(=N/[C@@H]1c2ccccc2S[C@@H]2SCC[C@H]21)/c1nnn[nH]1

conformer: shape | ΔE (kcal/mol)
1: C1-N2-C3-C4 -100°; N2-C1-C16-N17 -152° | 0.00
2: C1-N2-C3-C4 57°; N2-C1-C16-N17 174° | 0.02
3: C1-N2-C3-C4 59°; N2-C1-C16-N17 168° | 0.04
4: C1-N2-C3-C4 -130°; N2-C1-C16-N17 -13° | 0.59

## C(=N/[C@@H]1c2ccccc2S[C@H]2SCC[C@H]21)/c1nnn[nH]1

1: C1-N2-C3-C4 -85°; N2-C1-C16-N17 -159° | 0.00
2: C1-N2-C3-C4 -105°; N2-C1-C16-N17 7° | 2.65
3: C1-N2-C3-C4 -127°; N2-C1-C16-N17 -12° | 2.91
4: C1-N2-C3-C4 -144°; N2-C1-C16-N17 -18° | 2.97
5: C1-N2-C3-C4 -94°; N2-C1-C16-N17 5° | 3.37

## C(=N\[C@@H]1c2ccccc2S[C@@H]2SCC[C@H]21)/c1nnn[nH]1

1: C1-N2-C3-C4 -121°; N2-C1-C16-N17 178° | 0.00
2: C1-N2-C3-C4 30°; N2-C1-C16-N17 -179° | 1.65
3: C1-N2-C3-C4 -120°; N2-C1-C16-N17 4° | 7.02
4: C1-N2-C3-C4 25°; N2-C1-C16-N17 -2° | 7.24

## C(=N\[C@@H]1c2ccccc2S[C@H]2SCC[C@@H]21)/c1nnn[nH]1

1: C1-N2-C3-C4 -111°; N2-C1-C16-N17 177° | 0.00
2: C1-N2-C3-C4 4°; N2-C1-C16-N17 -180° | 0.56

## O=C(O)c1ccc(CCN(O)c2cccc3nccnc23)cc1

1: O1-C2-O3-H24 0°; O1-C2-C4-C5 -179°; C6-C7-C8-C9 -88°; C7-C8-C9-N10 -61°; C8-C9-N10-O11 -63°; hydrogen bond O11-H···N20 1.93 Å | 0.00
2: O1-C2-O3-H24 0°; O1-C2-C4-C5 1°; C6-C7-C8-C9 96°; C7-C8-C9-N10 64°; C8-C9-N10-O11 64°; hydrogen bond O11-H···N20 1.93 Å | 0.03
3: O1-C2-O3-H24 0°; O1-C2-C4-C5 180°; C6-C7-C8-C9 93°; C7-C8-C9-N10 -176°; C8-C9-N10-O11 -63°; hydrogen bond O11-H···N20 1.98 Å | 0.32
4: O1-C2-O3-H24 0°; O1-C2-C4-C5 -180°; C6-C7-C8-C9 97°; C7-C8-C9-N10 -178°; C8-C9-N10-O11 -60°; hydrogen bond O11-H···N20 1.87 Å | 0.82
5: O1-C2-O3-H24 0°; O1-C2-C4-C5 -1°; C6-C7-C8-C9 -47°; C7-C8-C9-N10 -48°; C8-C9-N10-O11 -62° | 1.05

## N#Cc1ccc([C@@H](O)CCN)cc1

1: C5-C6-C7-O8 161°; C6-C7-O8-H17 161°; C6-C7-C9-C10 174°; C7-C9-C10-N11 65°; C9-C10-N11-H22 -171°; hydrogen bond O8-H···N11 1.91 Å | 0.00
2: C5-C6-C7-O8 -13°; C6-C7-O8-H17 88°; C6-C7-C9-C10 -61°; C7-C9-C10-N11 -63°; C9-C10-N11-H22 -74°; hydrogen bond O8-H···N11 1.91 Å | 0.47
3: C5-C6-C7-O8 144°; C6-C7-O8-H17 -62°; C6-C7-C9-C10 59°; C7-C9-C10-N11 58°; C9-C10-N11-H22 65° | 2.87